# Geometry, calculated (gas phase, Å, at the energy minimum)

16
C4H8O3S
O 1.21 0.60 1.59
O 1.48 -0.33 2.65
C 1.17 -0.03 0.41
C -0.23 0.43 -1.61
S -1.89 0.65 -0.94
O 1.35 -1.22 0.31
H 1.83 0.98 -1.30
H -2.96 -0.71 0.65
H -1.34 -0.31 1.23
H -0.07 -0.61 -1.87
H -1.55 -1.55 -0.02
H -0.23 1.01 -2.54
C 0.90 0.93 -0.72
H 1.56 -1.16 2.13
H 0.69 1.92 -0.32
C -1.92 -0.60 0.36

Structure: CSCCC(=O)OO